Calculated isomers (isolated molecules, 298.15 K):

C13H20N6O (±4 kJ/mol)

isomer: ΔH relative to the lowest isomer listed (kJ/mol)
- c1nnc(/N=N/[C@]23CCNC[C@H]2[C@H]2CCCC[C@@H]2N3)o1: 160
- O=C(N[C@H]1CN[C@]23CCC[C@H]2CC[C@@H]3C1)n1cnnn1: 0

C7H10O3 (±0.8 kJ/mol)

- CC(=O)/C=C\[C@H](O)C(C)=O: 2
- CC(=O)/C=C/[C@H](O)C(C)=O: 0

C10H22N2 (±0.9 kJ/mol)

- CC(C)[C@H]1CC[C@@H](N)[C@H](CN)C1: 5
- CC(C)[C@H]1CC[C@@H](N)[C@@H](CN)C1: 2
- CC(C)[C@H]1CC[C@H](N)[C@H](CN)C1: 10
- CC(C)[C@H]1CC[C@H](N)[C@@H](CN)C1: 0

C16H24BrFNOPS2 (±1.4 kJ/mol)

- CN(C)[C@]1(SCCOc2ccc([P@@](C)CF)c(Br)c2)CCCS1: 9
- CN(C)[C@]1(SCCOc2ccc([P@](C)CF)c(Br)c2)CCCS1: 0